Isomers of C12H20ClF2NO2S, calculated (isolated molecules, 298.15 K, from a machine-learned potential, ±0.013 eV)

isomer: ΔH relative to the lowest isomer listed (eV)
- CS(=O)(=O)[C@H]1C[C@H](C(F)F)[C@@H]2CCCCC[C@]2(Cl)N1: 0.107
- CS(=O)(=O)[C@H]1C[C@H](C(F)F)[C@H]2CCCCC[C@]2(Cl)N1: 0.097
- CS(=O)(=O)[C@H]1C[C@@H](C(F)F)[C@H]2CCCCC[C@@]2(Cl)N1: 0.022
- CS(=O)(=O)[C@H]1C[C@H](C(F)F)[C@H]2CCCCC[C@@]2(Cl)N1: 0.000